**Computed bond dissociation enthalpies (isolated molecules, 298.15 K, ±2 kJ/mol)**

**CCN1CCC(C(C)C)CC1=O**

bond: radicals formed; bond dissociation enthalpy (kJ/mol)
- C-C: [CH3] + [CH2]N1CCC(C(C)C)CC1=O; 348.0
- C-N: [CH2]C + CC(C)C1CC[N]C(=O)C1; 387.7
- C-C: CCN1CC[CH]CC1=O + C[CH]C; 360.7
- C-C: C[CH]C1CCN(CC)C(=O)C1 + [CH3]; 366.8
- C-H: [CH2]CN1CCC(C(C)C)CC1=O + [H]; 426.8
- C-H: C[CH]N1CCC(C(C)C)CC1=O + [H]; 393.9
- C-H: CCN1[CH]CC(C(C)C)CC1=O + [H]; 378.1
- C-H: CCN1C[CH]C(C(C)C)CC1=O + [H]; 415.6
- C-H: CCN1CC[C](C(C)C)CC1=O + [H]; 405.7
- C-H: CCN1CCC([C](C)C)CC1=O + [H]; 404.8
- C-H: [CH2]C(C)C1CCN(CC)C(=O)C1 + [H]; 424.8
- C-H: CCN1CCC(C(C)C)[CH]C1=O + [H]; 393.1

**CC1CCCC(N)C1**

- C-C: [CH3] + NC1C[CH]CCC1; 373.1
- C-N: CC1C[CH]CCC1 + [NH2]; 362.5
- C-H: [CH2]C1CCCC(N)C1 + [H]; 425.8
- C-H: C[C]1CCCC(N)C1 + [H]; 406.7
- C-H: CC1[CH]CCC(N)C1 + [H]; 415.8
- C-H: CC1C[CH]CC(N)C1 + [H]; 414.2
- C-H: CC1CC[CH]C(N)C1 + [H]; 417.0
- C-H: CC1CCC[C](N)C1 + [H]; 381.3
- N-H: CC1CCCC([NH])C1 + [H]; 420.4
- C-H: CC1[CH]C(N)CCC1 + [H]; 418.6

**NCC1CC(N)CCC1=O**

- C-N: [NH2] + [CH2]C1CC(N)CCC1=O; 364.7
- C-C: [CH2]N + NC1C[CH]C(=O)CC1; 314.7
- C-N: NCC1C[CH]CCC1=O + [NH2]; 362.9
- N-H: [NH]CC1CC(N)CCC1=O + [H]; 419.9
- C-H: N[CH]C1CC(N)CCC1=O + [H]; 386.7
- C-H: NC[C]1CC(N)CCC1=O + [H]; 378.7
- C-H: NCC1[CH]C(N)CCC1=O + [H]; 416.8
- C-H: NCC1C[C](N)CCC1=O + [H]; 384.7
- N-H: [NH]C1CCC(=O)C(CN)C1 + [H]; 421.5
- C-H: NCC1CC(N)[CH]CC1=O + [H]; 417.5
- C-H: NCC1CC(N)C[CH]C1=O + [H]; 385.2

**NC(=O)c1cocc1C=O**

- C-N: [NH2] + O=[C]c1cocc1C=O; 432.3
- C-C: N[C]=O + O=Cc1[c]coc1; 470.2
- C-C: NC(=O)c1[c]coc1 + [CH]=O; 453.2
- N-H: [NH]C(=O)c1cocc1C=O + [H]; 483.1
- C-H: NC(=O)c1[c]occ1C=O + [H]; 512.1
- C-H: NC(=O)c1co[c]c1C=O + [H]; 500.6
- C-H: NC(=O)c1cocc1[C]=O + [H]; 385.0

**CSc1cc(C2CC2)n[nH]1**

- C-S: [CH3] + [S]c1cc(C2CC2)n[nH]1; 259.9
- C-S: C[S] + [c]1cc(C2CC2)n[nH]1; 388.7
- C-C: CSc1c[c]n[nH]1 + [CH]1CC1; 494.8
- C-H: [CH2]Sc1cc(C2CC2)n[nH]1 + [H]; 399.4
- C-H: CSc1[c]c(C2CC2)n[nH]1 + [H]; 505.5
- C-H: CSc1cc([C]2CC2)n[nH]1 + [H]; 423.6
- C-H: CSc1cc(C2[CH]C2)n[nH]1 + [H]; 461.2
- N-H: CSC1=CC(C2CC2)=N[N]1 + [H]; 395.3

**CC(=O)OC(O)C(O)C=O**

- C-C: [CH3] + O=[C]OC(O)C(O)C=O; 403.7
- C-O: C[C]=O + [O]C(O)C(O)C=O; 417.2
- C-O: CC([O])=O + O=CC(O)[CH]O; 381.3
- C-O: CC(=O)O[CH]C(O)C=O + [OH]; 430.6
- C-C: CC(=O)O[CH]O + O=C[CH]O; 296.7
- C-O: CC(=O)OC(O)[CH]C=O + [OH]; 380.6
- C-C: CC(=O)OC(O)[CH]O + [CH]=O; 333.5
- C-H: [CH2]C(=O)OC(O)C(O)C=O + [H]; 412.4
- C-H: CC(=O)O[C](O)C(O)C=O + [H]; 412.3
- O-H: CC(=O)OC([O])C(O)C=O + [H]; 455.1
- C-H: CC(=O)OC(O)[C](O)C=O + [H]; 341.2
- O-H: CC(=O)OC(O)C([O])C=O + [H]; 464.8
- C-H: CC(=O)OC(O)C(O)[C]=O + [H]; 388.1

**CN(C)c1cccc(S(=O)(=O)NCCl)c1**

- C-N: [CH3] + C[N]c1cccc(S(=O)(=O)NCCl)c1; 298.9
- C-N: C[N]C + O=S(=O)(NCCl)c1c[c]ccc1; 403.4
- C-S: CN(C)c1c[c]ccc1 + O=[S](=O)NCCl; 363.1
- N-S: CN(C)c1cccc([S](=O)=O)c1 + [NH]CCl; 308.9
- C-N: CN(C)c1cccc(S([NH])(=O)=O)c1 + [CH2]Cl; 371.2
- C-Cl: [CH2]NS(=O)(=O)c1cccc(N(C)C)c1 + [Cl]; 336.8
- C-H: [CH2]N(C)c1cccc(S(=O)(=O)NCCl)c1 + [H]; 380.4
- C-H: CN(C)c1[c]ccc(S(=O)(=O)NCCl)c1 + [H]; 467.2
- C-H: CN(C)c1c[c]cc(S(=O)(=O)NCCl)c1 + [H]; 471.4
- C-H: CN(C)c1cc[c]c(S(=O)(=O)NCCl)c1 + [H]; 483.0
- N-H: CN(C)c1cccc(S(=O)(=O)[N]CCl)c1 + [H]; 438.9
- C-H: CN(C)c1cccc(S(=O)(=O)N[CH]Cl)c1 + [H]; 400.2
- C-H: CN(C)c1[c]c(S(=O)(=O)NCCl)ccc1 + [H]; 473.2